Relaxed molecules, computed positions (Å). Atoms in the order of the SMILES, hydrogens last

CC(C)CC(=O)/C=C(/O)C#N

Bonds of each atom but hydrogen, with their lengths:
C1: C2 1.523, H12 1.092, H13 1.091, H14 1.089
C2: C1 1.523, C3 1.525, C4 1.521, H15 1.090
C3: C2 1.525, H16 1.088, H17 1.092, H18 1.090
C4: C2 1.521, C5 1.510, H19 1.096, H20 1.096
C5: C4 1.510, O6 1.216, C7 1.479
O6: C5 1.216
C7: C5 1.479, C8 1.340, H21 1.081
C8: C7 1.340, O9 1.355, C10 1.439
O9: C8 1.355, H22 0.962
C10: C8 1.439, N11 1.158
N11: C10 1.158

Double bonds: C5=O6, C7=C8
Triple bond: C10#N11

Angles: C1–C2–C3 111°, C1–C2–C4 110°, C3–C2–C4 111°, C2–C4–C5 115°, C4–C5–O6 123°, C4–C5–C7 115°, O6–C5–C7 122°, C5–C7–C8 123°, C7–C8–O9 121°, C7–C8–C10 125°, O9–C8–C10 115°, C8–C10–N11 169°

Positions:
C1 -3.039 0.651 0.002
C2 -1.666 0.343 -0.581
C3 -1.187 1.491 -1.463
C4 -0.674 0.067 0.539
C5 0.640 -0.525 0.087
O6 0.827 -0.927 -1.045
C7 1.687 -0.611 1.128
C8 2.904 -1.119 0.890
O9 3.830 -1.178 1.877
C10 3.347 -1.636 -0.378
N11 3.890 -2.087 -1.296
H12 -2.999 1.541 0.633
H13 -3.410 -0.175 0.610
H14 -3.764 0.839 -0.789
H15 -1.733 -0.557 -1.193
H16 -0.217 1.273 -1.906
H17 -1.104 2.409 -0.877
H18 -1.895 1.675 -2.271
H19 -0.465 0.982 1.105
H20 -1.094 -0.637 1.266
H21 1.478 -0.253 2.126
H22 4.642 -1.566 1.536

CC(=O)NC(=N)CC=O

Bonds of each atom but hydrogen, with their lengths:
C1: C2 1.507, H10 1.085, H11 1.087, H12 1.088
C2: C1 1.507, O3 1.216, N4 1.375
O3: C2 1.216
N4: C2 1.375, C5 1.403, H13 1.007
C5: N4 1.403, N6 1.268, C7 1.515
N6: C5 1.268, H14 1.018
C7: C5 1.515, C8 1.509, H15 1.093, H16 1.086
C8: C7 1.509, O9 1.211, H17 1.101
O9: C8 1.211

Double bonds: C2=O3, C5=N6, C8=O9

Angles: C1–C2–O3 122°, C1–C2–N4 115°, O3–C2–N4 123°, C2–N4–C5 126°, N4–C5–N6 127°, N4–C5–C7 113°, N6–C5–C7 119°, C5–C7–C8 114°, C7–C8–O9 123°

Positions:
C1 -1.145 1.582 1.912
C2 -0.476 1.534 0.562
O3 -0.183 2.543 -0.050
N4 -0.254 0.267 0.076
C5 0.398 -0.045 -1.127
N6 0.884 0.766 -1.972
C7 0.467 -1.533 -1.401
C8 1.024 -2.335 -0.251
O9 0.524 -2.341 0.852
H10 -0.641 2.329 2.517
H11 -1.138 0.624 2.425
H12 -2.176 1.902 1.773
H13 -0.446 -0.513 0.684
H14 0.726 1.722 -1.661
H15 -0.546 -1.899 -1.585
H16 1.059 -1.668 -2.301
H17 1.923 -2.938 -0.452

O=C(O)C[C@H](O)/C=C/c1cccs1

Bonds of each atom but hydrogen, with their lengths:
O1: C2 1.209
C2: O1 1.209, O3 1.341, C4 1.501
O3: C2 1.341, H14 0.966
C4: C2 1.501, C5 1.528, H15 1.090, H16 1.092
C5: C4 1.528, O6 1.410, C7 1.496, H17 1.097
O6: C5 1.410, H18 0.964
C7: C5 1.496, C8 1.336, H19 1.085
C8: C7 1.336, C9 1.453, H20 1.082
C9: C8 1.453, C10 1.373, S13 1.726
C10: C9 1.373, C11 1.420, H21 1.079
C11: C10 1.420, C12 1.366, H22 1.079
C12: C11 1.366, S13 1.714, H23 1.075
S13: C9 1.726, C12 1.714

Double bonds: O1=C2, C7=C8
Aromatic bonds: C9:C10, C9:S13, C10:C11, C11:C12, C12:S13

Angles: O1–C2–O3 122°, O1–C2–C4 125°, O3–C2–C4 112°, C2–C4–C5 112°, C4–C5–O6 111°, C4–C5–C7 110°, O6–C5–C7 109°, C5–C7–C8 124°, C7–C8–C9 126°, C8–C9–C10 126°, C8–C9–S13 123°, C10–C9–S13 110°, C9–C10–C11 113°, C10–C11–C12 112°, C11–C12–S13 112°, C9–S13–C12 92°

Positions:
O1 -1.036 3.051 2.969
C2 -1.685 2.038 2.845
O3 -2.816 1.823 3.533
C4 -1.353 0.901 1.923
C5 0.048 1.034 1.328
O6 0.161 2.214 0.564
C7 0.351 -0.150 0.465
C8 0.649 -0.064 -0.834
C9 0.936 -1.187 -1.710
C10 1.257 -1.118 -3.043
C11 1.482 -2.390 -3.632
C12 1.328 -3.410 -2.737
S13 0.910 -2.829 -1.180
H14 -2.966 2.612 4.070
H15 -1.468 -0.035 2.469
H16 -2.090 0.896 1.117
H17 0.767 1.057 2.156
H18 0.013 2.941 1.179
H19 0.309 -1.114 0.961
H20 0.690 0.915 -1.294
H21 1.329 -0.180 -3.572
H22 1.744 -2.543 -4.667
H23 1.440 -4.466 -2.907